Reaction enthalpies from bond strengths (computed, gas phase, 298.15 K, bond dissociation enthalpies in kJ/mol, machine-learned potential, ±2 kJ/mol):

CC(C)(C)COC(=O)NCC#N + hydrogen sulfide, S → N#CCNC(=O)OCS + isobutane, CC(C)C: ΔH 30.4 kJ/mol
  broken: C-C in CC(C)(C)COC(=O)NCC#N 368.8, S-H in hydrogen sulfide, S 380.5
  formed: C-S in N#CCNC(=O)OCS 314.0, C-H in isobutane, CC(C)C 404.9

FCc1ccnc(C(F)F)n1 + hydrogen, [H][H] → FC(F)c1ncccn1 + fluoromethane, CF: ΔH -13.8 kJ/mol
  broken: C-C in FCc1ccnc(C(F)F)n1 422.4, H-H in hydrogen, [H][H] 435.4
  formed: C-H in FC(F)c1ncccn1 448.9, C-H in fluoromethane, CF 422.7